Bond dissociation enthalpy by substituent (computed, gas phase, 298.15 K, machine-learned potential, ±0.02 eV)

| substituent | molecule | product | bond dissociation enthalpy (eV) |
| --- | --- | --- | --- |
| vinyl | C=CCCCCCN(C)C | C=C[CH]CCCCN(C)C + [H] | 3.689 |
| ethynyl | C#CCCCCCN(C)C | C#C[CH]CCCCN(C)C + [H] | 3.842 |
| cyano | CN(C)CCCCCC#N | CN(C)CCCC[CH]C#N + [H] | 4.022 |
| methylthio | CSCCCCCN(C)C | CS[CH]CCCCN(C)C + [H] | 4.028 |
| carboxy | CN(C)CCCCCC(=O)O | CN(C)CCCC[CH]C(=O)O + [H] | 4.074 |
| carbamoyl | CN(C)CCCCCC(N)=O | CN(C)CCCC[CH]C(N)=O + [H] | 4.089 |
| acetamido | CC(=O)NCCCCCN(C)C | CC(=O)N[CH]CCCCN(C)C + [H] | 4.089 |
| acetoxy | CC(=O)OCCCCCN(C)C | CC(=O)O[CH]CCCCN(C)C + [H] | 4.231 |
| chloro | CN(C)CCCCCCl | CN(C)CCCC[CH]Cl + [H] | 4.237 |
| tert-butyl | CN(C)CCCCCC(C)(C)C | CN(C)CCCC[CH]C(C)(C)C + [H] | 4.291 |
| bromo | CN(C)CCCCCBr | CN(C)CCCC[CH]Br + [H] | 4.291 |
| methylsulfonyl | CN(C)CCCCCS(C)(=O)=O | CN(C)CCCC[CH]S(C)(=O)=O + [H] | 4.372 |

| substituent | molecule | product | bond dissociation enthalpy (eV) |
| --- | --- | --- | --- |
| benzyl | ClCCc1cccc(Cc2ccccc2)c1 | ClC[CH]c1cccc(Cc2ccccc2)c1 + [H] | 3.819 |
| vinyl | C=Cc1cccc(CCCl)c1 | C=Cc1cccc([CH]CCl)c1 + [H] | 3.830 |
| mercapto | Sc1cccc(CCCl)c1 | Sc1cccc([CH]CCl)c1 + [H] | 3.832 |
| hydroxymethyl | OCc1cccc(CCCl)c1 | OCc1cccc([CH]CCl)c1 + [H] | 3.837 |
| formyl | O=Cc1cccc(CCCl)c1 | O=Cc1cccc([CH]CCl)c1 + [H] | 3.839 |
| hydroxy | Oc1cccc(CCCl)c1 | Oc1cccc([CH]CCl)c1 + [H] | 3.839 |
| bromo | ClCCc1cccc(Br)c1 | ClC[CH]c1cccc(Br)c1 + [H] | 3.839 |
| trifluoromethyl | FC(F)(F)c1cccc(CCCl)c1 | FC(F)(F)c1cccc([CH]CCl)c1 + [H] | 3.840 |
| methoxycarbonyl | COC(=O)c1cccc(CCCl)c1 | COC(=O)c1cccc([CH]CCl)c1 + [H] | 3.842 |
| carbamoyl | NC(=O)c1cccc(CCCl)c1 | NC(=O)c1cccc([CH]CCl)c1 + [H] | 3.845 |
| nitro | O=[N+]([O-])c1cccc(CCCl)c1 | O=[N+]([O-])c1cccc([CH]CCl)c1 + [H] | 3.852 |
| methylthio | CSc1cccc(CCCl)c1 | CSc1cccc([CH]CCl)c1 + [H] | 3.875 |

| substituent | molecule | product | bond dissociation enthalpy (eV) |
| --- | --- | --- | --- |
| bromo | CC(O)(Br)C#N | [CH2]C(O)(Br)C#N + [H] | 4.418 |
| methylthio | CSC(C)(O)C#N | [CH2]C(O)(C#N)SC + [H] | 4.487 |
| H | CC(O)C#N | [CH2]C(O)C#N + [H] | 4.497 |
| cyclobutyl | CC(O)(C#N)C1CCC1 | [CH2]C(O)(C#N)C1CCC1 + [H] | 4.513 |
| methoxy | COC(C)(O)C#N | [CH2]C(O)(C#N)OC + [H] | 4.515 |
| aminomethyl | CC(O)(C#N)CN | [CH2]C(O)(C#N)CN + [H] | 4.516 |
| cyanomethyl | CC(O)(C#N)CC#N | [CH2]C(O)(C#N)CC#N + [H] | 4.519 |
| 2-oxopropyl | CC(=O)CC(C)(O)C#N | [CH2]C(O)(C#N)CC(C)=O + [H] | 4.525 |
| 4-(trifluoromethyl)phenyl | CC(O)(C#N)c1ccc(C(F)(F)F)cc1 | [CH2]C(O)(C#N)c1ccc(C(F)(F)F)cc1 + [H] | 4.526 |
| benzyl | CC(O)(C#N)Cc1ccccc1 | [CH2]C(O)(C#N)Cc1ccccc1 + [H] | 4.526 |
| 4-chlorophenyl | CC(O)(C#N)c1ccc(Cl)cc1 | [CH2]C(O)(C#N)c1ccc(Cl)cc1 + [H] | 4.527 |
| trifluoromethoxy | CC(O)(C#N)OC(F)(F)F | [CH2]C(O)(C#N)OC(F)(F)F + [H] | 4.584 |